Enthalpies of isomers (calculated, gas phase, 298.15 K):

C8H10O5 (±0.2 kcal/mol)

| isomer | enthalpy above the lowest of these (kcal/mol) |
| --- | --- |
| CC(=O)C[C@@H]1COC(=O)[C@H]1C(=O)O | 0.0 |
| CC(=O)C[C@@H]1COC(=O)[C@@H]1C(=O)O | 0.8 |

C10H10F3NO (±0.2 kcal/mol)

| isomer | enthalpy above the lowest of these (kcal/mol) |
| --- | --- |
| C/N=C(\COC(F)(F)F)c1ccccc1 | 0.9 |
| C/N=C(/COC(F)(F)F)c1ccccc1 | 0.0 |

C7H9BrN2 (±0.5 kcal/mol)

| isomer | enthalpy above the lowest of these (kcal/mol) |
| --- | --- |
| CN(C)c1ccc(Br)cn1 | 5.8 |
| CN(C)c1cc(Br)ccn1 | 4.6 |
| NCNc1cccc(Br)c1 | 0.0 |

C4H7F3N2O (±0.2 kcal/mol)

| isomer | enthalpy above the lowest of these (kcal/mol) |
| --- | --- |
| NCC/C(=N\O)C(F)(F)F | 0.0 |
| NCC/C(=N/O)C(F)(F)F | 2.9 |

C13H15N3S2 (±0.8 kcal/mol)

| isomer | enthalpy above the lowest of these (kcal/mol) |
| --- | --- |
| c1cc(SCc2cscn2)c2c(n1)CCNCC2 | 0.0 |
| C(=N\c1cscn1)/N1CCCCCc2sccc21 | 4.8 |

C12H20O3 (±0.2 kcal/mol)

| isomer | enthalpy above the lowest of these (kcal/mol) |
| --- | --- |
| CC(=O)O[C@@H]1C[C@@H](C(C)(C)C)CCC1=O | 2.1 |
| CC(=O)O[C@@H]1C[C@H](C(C)(C)C)CCC1=O | 0.0 |

C10H20N2O (±0.2 kcal/mol)

| isomer | enthalpy above the lowest of these (kcal/mol) |
| --- | --- |
| CC(C)(C)[C@@]12CCN[C@H]1OCNC2 | 13.4 |
| CC(C)(C)[C@@]12CCN[C@@H]1OCNC2 | 0.0 |

C6H8N4O2 (±0.5 kcal/mol)

| isomer | enthalpy above the lowest of these (kcal/mol) |
| --- | --- |
| O=C(Oc1nn[nH]n1)C1CCC1 | 31.2 |
| O=CC[C@@H](/C=N\O)c1nc[nH]n1 | 33.2 |
| C=Cn1nnnc1C(=O)OCC | 27.4 |
| COC(=O)c1cc(NN)ncn1 | 0.0 |